Distorted molecules: computed positions (Å) and forces (eV/Å, ±0.009); atoms in the order of the SMILES, hydrogens last

# C=C(CO/C=C\CO)Oc1ccccc1

Energy above the relaxed shape: 3.10 eV

{"atoms": ["C", "C", "C", "O", "C", "C", "C", "O", "O", "C", "C", "C", "C", "C", "C", "H", "H", "H", "H", "H", "H", "H", "H", "H", "H", "H", "H", "H", "H"],
 "positions": [[1.74, 1.49, -2.34], [1.54, 0.31, -1.74], [0.81, -0.82, -2.49], [-0.2, -1.41, -1.83], [-1.33, -0.66, -1.74], [-2.29, -0.78, -0.78], [-2.1, -1.68, 0.44], [-2.32, -1.05, 1.61], [2.02, -0.1, -0.46], [1.37, 0.24, 0.56], [1.74, -0.31, 1.63], [1.09, 0.1, 2.89], [0.06, 0.94, 3.02], [-0.33, 1.72, 1.89], [0.32, 1.32, 0.64], [1.34, 1.73, -3.32], [2.24, 2.28, -1.81], [1.64, -1.65, -2.7], [0.52, -0.44, -3.46], [-1.46, 0.15, -2.57], [-3.16, -0.24, -0.81], [-1.06, -2.13, 0.36], [-2.88, -2.43, 0.38], [-1.61, -0.41, 1.71], [2.39, -1.14, 1.65], [1.32, -0.57, 3.87], [-0.39, 1.26, 3.91], [-0.94, 2.43, 1.96], [0.1, 1.84, -0.27]],
 "forces": [[0.33, -0.02, 1.33], [-0.63, -0.8, -0.61], [4.7, -0.73, -0.81], [-1.85, -0.89, 1.53], [-2.0, 2.0, -0.72], [3.33, -1.4, -0.17], [0.82, -1.51, -2.72], [-0.22, 1.21, 1.89], [1.71, -0.2, -7.12], [-5.72, 6.36, -0.85], [-0.66, -1.71, 9.27], [2.27, -4.69, 1.8], [-0.69, 2.55, -1.65], [6.96, -7.58, -3.24], [0.2, -0.32, 2.01], [-0.06, -0.35, 0.04], [0.19, 0.02, -0.07], [-1.86, 1.62, 0.47], [-0.27, 0.25, -0.47], [0.33, -1.65, 1.32], [-1.52, 1.27, -0.35], [-1.18, 0.15, 0.19], [0.26, -0.51, -0.04], [0.16, 0.41, 0.34], [0.93, -0.57, 0.03], [-0.22, 1.75, -2.55], [-0.26, -0.34, 1.41], [-4.77, 5.32, 0.17], [-0.26, 0.33, -0.46]]}

Bond to hydrogen, length, relaxed length, force on H away from its neighbour:
C1–H16 1.09 1.09 -0.09
C1–H17 1.07 1.08 0.07
C3–H18 1.19 1.09 -2.51
C3–H19 1.08 1.09 0.58
C5–H20 1.17 1.08 -2.12
C6–H21 1.02 1.08 1.97
C7–H22 1.14 1.09 -1.15
C7–H23 1.08 1.09 0.17
O8–H24 0.96 0.95 0.43
C11–H25 1.05 1.08 1.02
C12–H26 1.21 1.08 -3.08
C13–H27 1.05 1.07 1.21
C14–H28 0.94 1.08 7.14
C15–H29 1.07 1.08 0.60

# CC(=O)N[C@@H](C[C@@H]1CO1)N=O

Energy above the relaxed shape: 11.53 eV

{"atoms": ["C", "C", "O", "N", "C", "C", "C", "C", "O", "N", "O", "H", "H", "H", "H", "H", "H", "H", "H", "H", "H"],
 "positions": [[0.5, 2.77, 1.76], [1.25, 1.81, 0.46], [1.99, 2.22, -0.14], [0.5, 0.48, 0.27], [0.75, -0.5, -0.65], [0.73, -1.77, -0.48], [-0.92, -2.22, -0.26], [-2.1, -1.38, -0.52], [-1.52, -1.35, 0.93], [0.4, -0.06, -2.0], [-0.2, 1.03, -2.28], [0.53, 3.87, 1.0], [-0.74, 2.33, 1.77], [0.91, 2.47, 2.44], [-0.3, 0.23, 0.98], [1.91, -0.1, -0.66], [1.17, -1.97, 0.49], [0.88, -2.34, -1.13], [-0.83, -3.22, 0.03], [-1.8, -0.5, -0.85], [-2.95, -1.78, -0.71]],
 "forces": [[-11.18, 4.26, -19.33], [-19.02, -8.71, 14.15], [16.3, 7.66, -12.99], [-3.35, 1.98, 5.83], [5.39, 13.75, -3.53], [-7.49, -2.63, 11.29], [2.48, 3.48, 2.54], [6.61, -1.54, 4.35], [-0.79, -1.97, -3.14], [-1.49, 1.38, -3.63], [1.91, -3.15, 2.3], [0.11, -3.13, 3.59], [3.75, 1.62, 0.07], [8.42, -4.25, 14.01], [2.15, 1.09, -1.76], [-1.17, -1.47, -1.53], [0.16, -0.77, 0.08], [3.44, -7.58, -9.4], [-1.09, -1.84, 0.13], [0.45, 4.12, -2.3], [-5.57, -2.31, -0.72]]}

Bond to hydrogen, length, relaxed length, force on H away from its neighbour:
C1–H12 1.34 1.09 -4.61
C1–H13 1.32 1.08 -4.08
C1–H14 0.85 1.09 16.79
N4–H15 1.10 1.01 -2.95
C5–H16 1.23 1.09 -1.57
C6–H17 1.08 1.09 0.28
C6–H18 0.88 1.09 12.48
C7–H19 1.05 1.08 1.70
C8–H20 0.99 1.08 4.58
C8–H21 0.96 1.08 6.05

# CC(=O)N/C=C\CS(C)(=O)=O

Energy above the relaxed shape: 0.18 eV

{"atoms": ["C", "C", "O", "N", "C", "C", "C", "S", "C", "O", "O", "H", "H", "H", "H", "H", "H", "H", "H", "H", "H", "H"],
 "positions": [[0.65, -1.15, 3.25], [-0.44, -0.33, 2.68], [-1.5, -0.05, 3.24], [-0.24, 0.06, 1.38], [-1.22, 0.65, 0.62], [-1.03, 1.27, -0.6], [0.29, 1.42, -1.25], [1.02, 0.0, -1.95], [-0.22, -0.71, -2.94], [1.27, -0.93, -0.85], [2.11, 0.39, -2.77], [1.59, -1.07, 2.73], [0.79, -0.85, 4.29], [0.33, -2.18, 3.26], [0.59, -0.28, 0.87], [-2.18, 0.65, 1.1], [-1.94, 1.65, -1.08], [0.25, 2.17, -2.05], [1.03, 1.8, -0.54], [-1.08, -0.95, -2.35], [0.25, -1.6, -3.39], [-0.52, -0.01, -3.75]],
 "forces": [[0.09, 0.08, 1.17], [-1.95, 0.69, -0.57], [1.3, -0.42, -0.06], [1.35, -0.39, -0.68], [-0.1, 1.05, -1.21], [-0.94, -1.11, 1.53], [-0.24, 1.46, -0.16], [0.52, -1.29, 1.11], [-0.26, 0.34, -1.2], [-0.17, 0.59, -0.72], [0.3, 0.18, -0.26], [0.23, 0.05, -0.32], [0.02, -0.09, -0.15], [-0.05, -0.33, -0.06], [-0.53, 0.21, 0.46], [-0.26, 0.02, -0.01], [0.53, -0.13, 0.11], [-0.01, -0.17, 0.02], [0.2, -0.23, 0.03], [-0.22, -0.26, 0.31], [-0.18, 0.1, 0.14], [0.35, -0.36, 0.51]]}

Bond to hydrogen, length, relaxed length, force on H away from its neighbour:
C1–H12 1.08 1.08 0.36
C1–H13 1.09 1.09 -0.17
C1–H14 1.08 1.09 0.33
N4–H15 1.03 1.01 -0.72
C5–H16 1.07 1.08 0.23
C6–H17 1.10 1.08 -0.53
C7–H18 1.10 1.09 -0.13
C7–H19 1.09 1.09 0.07
C9–H20 1.07 1.08 0.41
C9–H21 1.10 1.09 -0.21
C9–H22 1.11 1.09 -0.69

# O=C(O)N([SiH3])C1CC1

Energy above the relaxed shape: 1.13 eV

{"atoms": ["O", "C", "O", "N", "Si", "C", "C", "C", "H", "H", "H", "H", "H", "H", "H", "H", "H"],
 "positions": [[0.89, 2.59, 0.38], [0.95, 1.41, -0.02], [2.15, 1.02, -0.5], [-0.11, 0.56, -0.06], [-1.62, 1.29, 0.43], [0.03, -0.74, -0.63], [-0.54, -1.84, 0.03], [0.88, -1.65, 0.04], [2.8, 1.63, -0.5], [-2.69, 0.38, 0.22], [-1.5, 1.69, 1.85], [-1.86, 2.53, -0.38], [-0.02, -0.74, -1.72], [-1.02, -2.57, -0.56], [-1.11, -1.69, 0.96], [1.45, -2.45, -0.64], [1.36, -1.44, 0.91]],
 "forces": [[-0.99, -1.71, -0.07], [1.49, 3.49, 0.2], [-3.99, -5.64, -0.57], [0.85, 0.46, -0.04], [0.58, 1.95, 0.29], [-0.01, 3.57, -2.53], [-3.75, -1.72, 2.58], [3.31, -4.85, -3.28], [2.61, 3.77, 0.47], [-0.59, -0.86, -0.17], [-0.18, -0.15, -0.09], [-0.01, -0.48, 0.2], [0.22, -0.06, 0.19], [-0.14, -0.91, -0.62], [0.39, 0.19, -0.33], [-1.01, 2.06, 1.59], [1.21, 0.88, 2.16]]}

Bond to hydrogen, length, relaxed length, force on H away from its neighbour:
O3–H9 0.89 0.96 4.48
Si5–H10 1.42 1.47 1.02
Si5–H11 1.48 1.47 -0.14
Si5–H12 1.50 1.46 -0.50
C6–H13 1.09 1.08 -0.20
C7–H14 1.05 1.08 1.04
C7–H15 1.10 1.08 -0.45
C8–H16 1.19 1.08 -2.77
C8–H17 1.02 1.08 2.60